Calculated forces (±0.009 eV/Å), one bond to hydrogen stretched or pressed. Atoms in the order of the SMILES, hydrogens last

molecule	bond	relaxed length (Å)	length (Å)	force on H, away from its neighbour (eV/Å)	energy above the relaxed shape (eV)
C=C(C)/C=C\C(=O)C[Si](C)(C)C	C11–H25	1.09	1.20	-2.63	0.16
C[C@H]1C[C@H]1[C@H]1CO1	C1–H9	1.09	1.00	3.75	0.15